Conformers, computed (gas phase, atoms numbered as in the SMILES, hydrogens last, machine-learned potential, ±0.1 kcal/mol)

**CC(=O)[C@H]1NC[C@](C#CN2CCCCCC2)(/N=C/n2cnnn2)N1**

| conformer | shape | ΔE (kcal/mol) |
| --- | --- | --- |
| 1 | C1-C2-C4-N5 63°; C6-C7-N17-C18 -126°; N17-C18-N19-C20 3°; hydrogen bond N24-H···O3 2.13 Å | 0.00 |
| 2 | C1-C2-C4-N5 65°; C6-C7-N17-C18 134°; N17-C18-N19-C20 -1°; hydrogen bond N24-H···O3 2.13 Å | 0.75 |
| 3 | C1-C2-C4-N5 70°; C6-C7-N17-C18 -119°; N17-C18-N19-C20 1°; hydrogen bond N24-H···O3 2.17 Å | 1.68 |
| 4 | C1-C2-C4-N5 79°; C6-C7-N17-C18 -124°; N17-C18-N19-C20 3°; hydrogen bond N24-H···O3 2.20 Å | 3.46 |
| 5 | C1-C2-C4-N5 -178°; C6-C7-N17-C18 125°; N17-C18-N19-C20 4°; hydrogen bond N5-H···O3 2.15 Å | 4.18 |

**CC(=O)[C@H]1NC[C@@](C#CN2CCCCCC2)(/N=C/n2cnnn2)N1**

| conformer | shape | ΔE (kcal/mol) |
| --- | --- | --- |
| 1 | C1-C2-C4-N5 71°; C6-C7-N17-C18 -125°; N17-C18-N19-C20 1°; hydrogen bond N24-H···O3 2.12 Å | 0.00 |
| 2 | C1-C2-C4-N5 -169°; C6-C7-N17-C18 -123°; N17-C18-N19-C20 0°; hydrogen bond N5-H···O3 2.13 Å | 0.38 |
| 3 | C1-C2-C4-N5 -169°; C6-C7-N17-C18 -124°; N17-C18-N19-C20 0°; hydrogen bond N5-H···O3 2.13 Å | 0.44 |
| 4 | C1-C2-C4-N5 166°; C6-C7-N17-C18 128°; N17-C18-N19-C20 1°; hydrogen bond N5-H···O3 2.15 Å | 1.07 |
| 5 | C1-C2-C4-N5 166°; C6-C7-N17-C18 126°; N17-C18-N19-C20 1°; hydrogen bond N5-H···O3 2.15 Å | 1.11 |

**CC(=O)[C@H]1NC[C@@](C#CN2CCCCCC2)(/N=C\n2cnnn2)N1**

| conformer | shape | ΔE (kcal/mol) |
| --- | --- | --- |
| 1 | C1-C2-C4-N5 175°; C6-C7-N17-C18 -174°; N17-C18-N19-C20 -27°; hydrogen bond N5-H···O3 2.13 Å | 0.00 |
| 2 | C1-C2-C4-N5 77°; C6-C7-N17-C18 -171°; N17-C18-N19-C20 -23°; hydrogen bond N24-H···O3 2.17 Å | 1.63 |
| 3 | C1-C2-C4-N5 -175°; C6-C7-N17-C18 -176°; N17-C18-N19-C20 -22°; hydrogen bond N5-H···O3 2.14 Å | 2.32 |
| 4 | C1-C2-C4-N5 -167°; C6-C7-N17-C18 -85°; N17-C18-N19-C20 24°; hydrogen bond N5-H···O3 2.12 Å | 3.56 |
| 5 | C1-C2-C4-N5 80°; C6-C7-N17-C18 -170°; N17-C18-N19-C20 -25°; hydrogen bond N24-H···O3 2.18 Å | 4.21 |

**COC1=CCC[C@H]1CN**

| conformer | shape | ΔE (kcal/mol) |
| --- | --- | --- |
| 1 | C1-O2-C3-C4 2°; C6-C7-C8-N9 53°; C7-C8-N9-H21 63° | 0.00 |
| 2 | C1-O2-C3-C4 0°; C6-C7-C8-N9 -167°; C7-C8-N9-H21 -63° | 0.19 |
| 3 | C1-O2-C3-C4 -1°; C6-C7-C8-N9 -65°; C7-C8-N9-H21 -176° | 0.51 |
| 4 | C1-O2-C3-C4 -1°; C6-C7-C8-N9 56°; C7-C8-N9-H21 173° | 1.71 |
| 5 | C1-O2-C3-C4 -4°; C6-C7-C8-N9 166°; C7-C8-N9-H21 48° | 2.80 |

**C#C[C@@H]1CC[C@H](O)CC1**

| conformer | shape | ΔE (kcal/mol) |
| --- | --- | --- |
| 1 | C5-C6-O7-H17 -63°; C2 on C3 axial; O7 on C6 equatorial | 0.00 |
| 2 | C5-C6-O7-H17 -178°; C2 on C3 axial; O7 on C6 equatorial | 0.11 |
| 3 | C5-C6-O7-H17 -180°; C2 on C3 equatorial; O7 on C6 axial | 0.24 |
| 4 | C5-C6-O7-H17 -63°; C2 on C3 equatorial; O7 on C6 axial | 0.91 |
| 5 | C5-C6-O7-H17 55° | 6.54 |

**C#C[C@@H]1CC[C@@H](O)CC1**

| conformer | shape | ΔE (kcal/mol) |
| --- | --- | --- |
| 1 | C5-C6-O7-H17 180°; C2 on C3 equatorial; O7 on C6 equatorial | 0.00 |
| 2 | C5-C6-O7-H17 -64° | 5.72 |
| 3 | C5-C6-O7-H17 179° | 5.90 |
| 4 | C5-C6-O7-H17 59° | 6.66 |
| 5 | C5-C6-O7-H17 66° | 7.60 |